Calculated conformers (isolated molecules, atoms numbered as in the SMILES, hydrogens last, ±0.1 kcal/mol)

CS[C@@H](O)C(=O)OCC(C)=O

conformer,shape,ΔE (kcal/mol)
1,C1-S2-C3-O4 -53°; S2-C3-O4-H16 99°; S2-C3-C5-O6 -99°; C3-C5-O7-C8 -179°; C5-O7-C8-C9 91°; hydrogen bond O4-H···O6 2.13 Å,0.00
2,C1-S2-C3-O4 59°; S2-C3-O4-H16 87°; S2-C3-C5-O6 -103°; C3-C5-O7-C8 -178°; C5-O7-C8-C9 81°; hydrogen bond O4-H···O6 2.18 Å,0.47
3,C1-S2-C3-O4 61°; S2-C3-O4-H16 83°; S2-C3-C5-O6 -100°; C3-C5-O7-C8 -178°; C5-O7-C8-C9 86°,0.48
4,C1-S2-C3-O4 59°; S2-C3-O4-H16 94°; S2-C3-C5-O6 -107°; C3-C5-O7-C8 176°; C5-O7-C8-C9 -73°; hydrogen bond O4-H···O6 2.14 Å,0.75
5,C1-S2-C3-O4 155°; S2-C3-O4-H16 105°; S2-C3-C5-O6 -107°; C3-C5-O7-C8 177°; C5-O7-C8-C9 -74°; hydrogen bond O4-H···O6 2.07 Å,1.74

O=[N+]([O-])C=C=CCB(O)O

conformer,shape,ΔE (kcal/mol)
1,O1-N2-C4-C5 -173°; C5-C6-C7-B8 88°; C6-C7-B8-O9 -32°; C7-B8-O9-H15 1°; C7-B8-O10-H16 177°; hydrogen bond O9-H···O3 2.00 Å,0.00
2,O1-N2-C4-C5 -174°; C5-C6-C7-B8 89°; C6-C7-B8-O9 -29°; C7-B8-O9-H15 0°; C7-B8-O10-H16 -3°; hydrogen bond O9-H···O3 2.03 Å,3.24
3,O1-N2-C4-C5 -180°; C5-C6-C7-B8 -99°; C6-C7-B8-O9 -159°; C7-B8-O9-H15 -178°; C7-B8-O10-H16 -1°,4.19
4,O1-N2-C4-C5 -179°; C5-C6-C7-B8 121°; C6-C7-B8-O9 -153°; C7-B8-O9-H15 -178°; C7-B8-O10-H16 179°,6.43

C=C[C@@H](C)C[C@@H](C=C)[S@@](C)=O

conformer,shape,ΔE (kcal/mol)
1,C1-C2-C3-C4 119°; C2-C3-C5-C6 62°; C3-C5-C6-C7 66°; C5-C6-C7-C8 -121°; C5-C6-S9-C10 178°,0.00
2,C1-C2-C3-C4 -10°; C2-C3-C5-C6 57°; C3-C5-C6-C7 59°; C5-C6-C7-C8 -124°; C5-C6-S9-C10 179°,1.39
3,C1-C2-C3-C4 122°; C2-C3-C5-C6 -179°; C3-C5-C6-C7 -178°; C5-C6-C7-C8 -119°; C5-C6-S9-C10 -176°,1.79
4,C1-C2-C3-C4 -124°; C2-C3-C5-C6 180°; C3-C5-C6-C7 179°; C5-C6-C7-C8 -120°; C5-C6-S9-C10 -180°,2.32

C=C[C@@H](C)C[C@@H](C=C)[S@](C)=O

conformer,shape,ΔE (kcal/mol)
1,C1-C2-C3-C4 121°; C2-C3-C5-C6 64°; C3-C5-C6-C7 78°; C5-C6-C7-C8 2°; C5-C6-S9-C10 -67°,0.00
2,C1-C2-C3-C4 119°; C2-C3-C5-C6 -179°; C3-C5-C6-C7 -177°; C5-C6-C7-C8 -2°; C5-C6-S9-C10 -65°,1.13
3,C1-C2-C3-C4 125°; C2-C3-C5-C6 -73°; C3-C5-C6-C7 69°; C5-C6-C7-C8 -134°; C5-C6-S9-C10 164°,1.36
4,C1-C2-C3-C4 -4°; C2-C3-C5-C6 164°; C3-C5-C6-C7 153°; C5-C6-C7-C8 -127°; C5-C6-S9-C10 162°,1.36
5,C1-C2-C3-C4 -10°; C2-C3-C5-C6 53°; C3-C5-C6-C7 60°; C5-C6-C7-C8 37°; C5-C6-S9-C10 173°,1.57

C=C[C@@H](C)C[C@H](C=C)[S@@](C)=O

conformer,shape,ΔE (kcal/mol)
1,C1-C2-C3-C4 120°; C2-C3-C5-C6 177°; C3-C5-C6-C7 -63°; C5-C6-C7-C8 125°; C5-C6-S9-C10 -168°,0.00
2,C1-C2-C3-C4 122°; C2-C3-C5-C6 63°; C3-C5-C6-C7 -157°; C5-C6-C7-C8 125°; C5-C6-S9-C10 -164°,0.08
3,C1-C2-C3-C4 124°; C2-C3-C5-C6 64°; C3-C5-C6-C7 -157°; C5-C6-C7-C8 -33°; C5-C6-S9-C10 -174°,0.85
4,C1-C2-C3-C4 120°; C2-C3-C5-C6 180°; C3-C5-C6-C7 -63°; C5-C6-C7-C8 -33°; C5-C6-S9-C10 -173°,1.15
5,C1-C2-C3-C4 -138°; C2-C3-C5-C6 -70°; C3-C5-C6-C7 -91°; C5-C6-C7-C8 133°; C5-C6-S9-C10 -164°,1.35

NC(=O)N1CC[C@@H](F)C1

conformer,shape,ΔE (kcal/mol)
1,H10-N1-C2-O3 150°; N1-C2-N4-C5 -6°,0.00
2,H10-N1-C2-O3 -15°; N1-C2-N4-C5 175°,1.65